# Computed electron affinities of radicals (isolated molecules, 298.15 K, from a machine-learned potential, ±0.6 kcal/mol)

| radical | anion | electron affinity (kcal/mol) |
| --- | --- | --- |
| COC(=O)C[C](CO)C(=O)NC[N+](=O)[O-] | COC(=O)C[C-](CO)C(=O)NC[N+](=O)[O-] | 53.2 |
| COC(=O)[CH]C(CO)C(=O)NC[N+](=O)[O-] | COC(=O)[CH-]C(CO)C(=O)NC[N+](=O)[O-] | 54.6 |
| COC(=O)CC(CO)C(=O)[N]C[N+](=O)[O-] | COC(=O)CC(CO)C(=O)[N-]C[N+](=O)[O-] | 85.7 |